# (AgAu)3 clusters (±0.5 kcal/mol), calculated

isomer,shape,neighbours per atom,relative energy (kcal/mol)
A,flat,3.0,0
B,flat,3.0,6
C,flat,3.0,8
D,flat,3.0,11
E,compact,4.0,13

Isomer A (Å):
6
Ag3Au3
Ag      1.836     -2.663      0.696
Au      2.896     -0.333      1.187
Au     -2.220     -0.856      2.000
Ag      0.333     -0.479      1.636
Au      0.558     -4.886      0.230
Ag     -0.931     -2.937      1.108

Neighbours:
Ag: 3 with 2 Ag and 2 Au
Au: 3 with 2 Ag

Isomer B (Å):
6
Ag3Au3
Ag     -0.005     -1.897     -1.249
Ag      1.831      2.462     -1.284
Ag      1.696      0.054     -0.103
Au      1.443     -2.368      0.874
Au      0.252      0.664     -2.284
Au     -1.340     -1.070     -3.357

Neighbours:
Ag: 1 with 1 Ag and 3 Au, 1 with 1 Ag and 1 Au, 1 with 2 Ag and 2 Au
Au: 1 with 2 Ag, 1 with 3 Ag and 1 Au, 1 with 1 Ag and 1 Au

Isomer C (Å):
atom,x,y,z
Ag,0.612,1.832,-0.551
Ag,-0.578,-0.043,-1.987
Ag,1.384,-0.671,-0.191
Au,2.022,-3.242,0.024
Au,0.184,-2.687,-1.663
Au,-1.647,-2.068,-3.335

Neighbours:
Ag: 2 with 2 Ag and 2 Au, 1 with 2 Ag
Au: 2 with 1 Ag and 1 Au, 1 with 2 Ag and 2 Au

* * *

# (CdS)5 clusters (from a machine-learned potential, ±0.5 kcal/mol)

| isomer | shape | neighbours per atom | relative energy (kcal/mol) |
| --- | --- | --- | --- |
| A | flattened | 2.0 | 0 |
| B | flat | 2.0 | 1 |
| C | flattened | 2.0 | 33 |
| D | flattened | 1.8 | 34 |

Isomer A (Å):
Cd 2.703 1.673 1.488
Cd 2.611 -1.761 0.841
S 3.475 -0.306 2.426
S 1.779 -3.270 -0.716
S 2.031 3.750 0.703
S -1.385 2.573 -2.204
Cd -1.945 0.492 -1.349
Cd 0.316 3.073 -0.704
Cd -0.390 -2.449 -0.630
S -2.548 -1.599 -0.539

Neighbours:
Cd: 5 with 2 S
S: 5 with 2 Cd

Isomer B (Å):
Cd (2.93, 2.60, 2.31); S (4.33, 0.77, 2.54); S (1.69, 4.56, 2.28); S (2.45, -2.44, -0.21); S (-0.90, -0.42, -2.67); Cd (-1.05, 1.72, -1.78); Cd (0.80, -1.30, -1.37); S (-1.42, 3.90, -1.08); Cd (0.19, 4.09, 0.58); Cd (3.29, -0.74, 1.12)

Neighbours:
Cd: 5 with 2 S
S: 5 with 2 Cd

Isomer C (Å):
atom,x,y,z
S,-1.533,-3.969,0.369
Cd,1.853,1.018,-1.398
S,2.234,-1.209,-1.949
S,-2.969,3.112,0.006
Cd,-2.509,-1.798,0.382
Cd,1.151,-2.140,-0.123
S,-0.101,-3.025,1.645
S,1.581,3.271,-0.921
Cd,-2.920,0.772,0.246
Cd,-0.700,3.189,-0.474

Neighbours:
Cd: 4 with 2 S, 1 with 1 S
S: 3 with 2 Cd, 1 with 1 Cd and 1 S, 1 with 2 Cd and 1 S

* * *

# (Li2O)4 clusters (from a machine-learned potential, ±0.05 eV)

isomer  shape      neighbours per atom  relative energy (eV)
A       long       3.0                  0.0
B       long       2.7                  0.1
C       compact    2.7                  0.1
D       compact    3.0                  0.2
E       compact    2.7                  0.3
F       flattened  2.7                  0.4

Isomer A (Å):
Li (0.83, 0.21, -1.03); O (0.98, -1.32, -2.14); Li (-0.03, -0.92, 0.87); Li (0.28, 1.08, 0.90); Li (1.37, -0.14, 2.37); O (1.73, -0.24, 0.56); Li (-0.78, -0.97, -1.71); O (-0.94, 0.20, -0.40); O (-0.38, 0.16, 2.33); Li (-1.77, 0.37, 1.24); Li (2.10, -1.43, -0.68); Li (1.46, -1.68, -3.67)

Neighbours:
Li: 4 with 2 O, 3 with 3 O, 1 with 1 O
O: 2 with 4 Li, 2 with 5 Li

Isomer B (Å):
atom,x,y,z
Li,-0.293,-1.530,0.284
Li,0.078,2.588,-2.695
O,0.838,-2.659,1.491
Li,0.522,-3.983,2.391
O,-0.234,1.263,-1.796
O,-0.066,0.177,1.012
Li,1.484,-2.639,-0.212
Li,0.897,0.133,-0.589
Li,-0.879,1.242,-0.092
Li,-0.159,-0.466,-2.367
O,0.671,-1.574,-1.317
Li,0.762,-0.931,2.061

Neighbours:
Li: 4 with 2 O, 2 with 3 O, 2 with 1 O
O: 4 with 4 Li

Isomer C (Å):
Li (-0.34, -1.77, -0.85); O (-0.53, 0.78, 1.40); Li (1.42, 3.09, -1.93); Li (0.46, 2.07, 0.82); Li (0.63, -0.56, 1.35); O (1.21, 1.92, -0.82); Li (-0.16, 0.43, -0.55); O (1.14, -1.08, -0.27); Li (-1.93, -0.01, 0.74); Li (-2.95, -0.67, -2.10); O (-1.81, -0.70, -0.93); Li (2.05, 0.31, -0.76)

Neighbours:
Li: 5 with 2 O, 2 with 1 O, 1 with 4 O
O: 4 with 4 Li

* * *

# (LiF)2 clusters (±0.5 kcal/mol)

isomer: A, B
shape: flat, straight
neighbours per atom: 2.0, 1.5
relative energy (kcal/mol): 0, 29

Isomer A (Å):
F (0.53, -0.53, -2.31); F (1.27, 1.20, -0.46); Li (1.64, 0.75, -2.08); Li (0.16, -0.09, -0.69)

Neighbours:
F: 2 with 2 Li
Li: 2 with 2 F

Isomer B (Å):
4
Li2F2
Li      0.461     -1.670      3.870
F       1.964     -2.463      3.392
Li      3.334     -2.994      2.766
F      -0.887     -0.845      4.186

Neighbours:
F: 1 with 2 Li, 1 with 1 Li
Li: 1 with 2 F, 1 with 1 F

* * *

# (NaBr)6 clusters (±0.05 eV)

| isomer | shape | neighbours per atom | relative energy (eV) |
| --- | --- | --- | --- |
| A | compact | 3.3 | 0.0 |
| B | compact | 3.0 | 0.1 |
| C | long | 3.0 | 0.7 |
| D | long | 3.2 | 0.8 |

Isomer A (Å):
12
Na6Br6
Na      1.082     -1.285      2.023
Br     -3.539      1.413     -1.091
Br     -0.437      3.195      1.085
Na     -3.175      3.428      0.761
Br     -1.657     -1.056      1.714
Na     -0.858      0.742     -0.476
Na     -4.130      0.098      1.264
Na      2.040      2.046      1.537
Br      1.444      0.722      3.885
Br      1.865     -0.011     -0.297
Na     -1.236      1.400      3.275
Br     -3.958      2.163      3.089

Neighbours:
Br: 4 with 3 Na, 2 with 4 Na
Na: 4 with 3 Br, 2 with 4 Br

Isomer B (Å):
12
Na6Br6
Na      2.596      0.016      0.213
Br      1.404      2.476     -0.083
Na     -1.319      2.215      0.201
Br     -2.861     -0.044     -0.084
Na     -1.290     -2.283      0.214
Br      1.443     -2.470     -0.062
Br      2.850      0.027      3.013
Na      1.273      2.258      2.716
Br     -1.456      2.449      2.997
Na     -2.603     -0.037      2.715
Br     -1.424     -2.504      3.010
Na      1.299     -2.225      2.730

Neighbours:
Br: 6 with 3 Na
Na: 6 with 3 Br

Isomer C (Å):
atom,x,y,z
Na,-0.014,0.243,1.912
Br,-0.274,-0.876,4.357
Na,0.651,0.148,6.768
Br,0.613,-0.435,9.527
Na,-1.158,1.647,9.728
Br,2.650,2.153,6.863
Br,-1.833,2.160,1.867
Na,-2.090,1.296,4.418
Br,-1.619,2.188,7.005
Na,2.388,1.692,9.585
Br,0.590,3.741,10.211
Na,0.592,3.876,7.443

Neighbours:
Br: 4 with 3 Na, 1 with 2 Na, 1 with 4 Na
Na: 4 with 3 Br, 1 with 2 Br, 1 with 4 Br

* * *

# CaCO3 clusters (from a machine-learned potential, ±0.5 kcal/mol)

{"isomer": "A", "shape": "flat", "neighbours per atom": "2.0", "relative energy (kcal/mol)": "0"}
{"isomer": "B", "shape": "round", "neighbours per atom": "2.4", "relative energy (kcal/mol)": "26"}
{"isomer": "C", "shape": "flat", "neighbours per atom": "1.6", "relative energy (kcal/mol)": "59"}
{"isomer": "D", "shape": "flat", "neighbours per atom": "2.0", "relative energy (kcal/mol)": "63"}
{"isomer": "E", "shape": "flat", "neighbours per atom": "2.0", "relative energy (kcal/mol)": "72"}
{"isomer": "F", "shape": "flat", "neighbours per atom": "1.6", "relative energy (kcal/mol)": "78"}

Isomer A (Å):
C (0.82, 0.50, 2.22); O (-0.04, 1.32, 2.40); Ca (2.58, -1.19, 1.87); O (0.93, -0.65, 2.94); O (1.80, 0.60, 1.29)

Neighbours:
C: 1 with 3 O
Ca: 1 with 2 O
O: 2 with 1 C and 1 Ca, 1 with 1 C

Isomer B (Å):
atom,x,y,z
O,0.149,0.734,-1.850
O,-1.068,-1.102,-1.658
C,-0.203,-0.281,-1.133
O,-0.252,-0.127,0.150
Ca,-1.983,0.817,-1.002

Neighbours:
C: 1 with 3 O
Ca: 1 with 3 O
O: 3 with 1 C and 1 Ca

Isomer C (Å):
C (0.70, 0.43, 2.01); O (0.73, 1.13, 0.93); Ca (0.79, 2.22, -0.80); O (1.52, -0.49, 2.26); O (-0.15, 0.60, 2.92)

Neighbours:
C: 1 with 3 O
Ca: 1 with 1 O
O: 2 with 1 C, 1 with 1 C and 1 Ca